## Effects of one substituent (calculated, isolated molecules, 298.15 K, machine-learned potential, ±0.02 eV)

### Bond dissociation enthalpy

{"substituent": "aminomethyl", "molecule": "CCCSCCN", "product": "CC[CH]SCCN + [H]", "bond_dissociation_enthalpy_ev": 4.000}
{"substituent": "isopropyl", "molecule": "CCCSCC(C)C", "product": "CC[CH]SCC(C)C + [H]", "bond_dissociation_enthalpy_ev": 4.018}
{"substituent": "H", "molecule": "CCCSC", "product": "CC[CH]SC + [H]", "bond_dissociation_enthalpy_ev": 4.023}
{"substituent": "benzyl", "molecule": "CCCSCCc1ccccc1", "product": "CC[CH]SCCc1ccccc1 + [H]", "bond_dissociation_enthalpy_ev": 4.024}
{"substituent": "cyclopropyl", "molecule": "CCCSCC1CC1", "product": "CC[CH]SCC1CC1 + [H]", "bond_dissociation_enthalpy_ev": 4.047}
{"substituent": "dimethylamino", "molecule": "CCCSCN(C)C", "product": "CC[CH]SCN(C)C + [H]", "bond_dissociation_enthalpy_ev": 4.054}
{"substituent": "vinyl", "molecule": "C=CCSCCC", "product": "C=CCS[CH]CC + [H]", "bond_dissociation_enthalpy_ev": 4.059}
{"substituent": "phenyl", "molecule": "CCCSCc1ccccc1", "product": "CC[CH]SCc1ccccc1 + [H]", "bond_dissociation_enthalpy_ev": 4.071}
{"substituent": "methylthio", "molecule": "CCCSCSC", "product": "CC[CH]SCSC + [H]", "bond_dissociation_enthalpy_ev": 4.072}
{"substituent": "acetyl", "molecule": "CCCSCC(C)=O", "product": "CC[CH]SCC(C)=O + [H]", "bond_dissociation_enthalpy_ev": 4.076}
{"substituent": "carbamoyl", "molecule": "CCCSCC(N)=O", "product": "CC[CH]SCC(N)=O + [H]", "bond_dissociation_enthalpy_ev": 4.077}
{"substituent": "4-cyanophenyl", "molecule": "CCCSCc1ccc(C#N)cc1", "product": "CC[CH]SCc1ccc(C#N)cc1 + [H]", "bond_dissociation_enthalpy_ev": 4.078}
{"substituent": "trifluoromethyl", "molecule": "CCCSCC(F)(F)F", "product": "CC[CH]SCC(F)(F)F + [H]", "bond_dissociation_enthalpy_ev": 4.082}
{"substituent": "hydroxy", "molecule": "CCCSCO", "product": "CC[CH]SCO + [H]", "bond_dissociation_enthalpy_ev": 4.087}
{"substituent": "bromo", "molecule": "CCCSCBr", "product": "CC[CH]SCBr + [H]", "bond_dissociation_enthalpy_ev": 4.092}
{"substituent": "carboxy", "molecule": "CCCSCC(=O)O", "product": "CC[CH]SCC(=O)O + [H]", "bond_dissociation_enthalpy_ev": 4.094}
{"substituent": "fluoro", "molecule": "CCCSCF", "product": "CC[CH]SCF + [H]", "bond_dissociation_enthalpy_ev": 4.097}
{"substituent": "methylsulfonyl", "molecule": "CCCSCS(C)(=O)=O", "product": "CC[CH]SCS(C)(=O)=O + [H]", "bond_dissociation_enthalpy_ev": 4.106}
{"substituent": "acetoxy", "molecule": "CCCSCOC(C)=O", "product": "CC[CH]SCOC(C)=O + [H]", "bond_dissociation_enthalpy_ev": 4.117}
{"substituent": "nitro", "molecule": "CCCSC[N+](=O)[O-]", "product": "CC[CH]SC[N+](=O)[O-] + [H]", "bond_dissociation_enthalpy_ev": 4.126}

{"substituent": "ethyl", "molecule": "CCc1ccc(SC)[nH]1", "product": "CCc1[c]cc(SC)[nH]1 + [H]", "bond_dissociation_enthalpy_ev": 5.065}
{"substituent": "mercapto", "molecule": "CSc1ccc(S)[nH]1", "product": "CSc1c[c]c(S)[nH]1 + [H]", "bond_dissociation_enthalpy_ev": 5.115}
{"substituent": "tert-butyl", "molecule": "CSc1ccc(C(C)(C)C)[nH]1", "product": "CSc1c[c]c(C(C)(C)C)[nH]1 + [H]", "bond_dissociation_enthalpy_ev": 5.142}
{"substituent": "acetyl", "molecule": "CSc1ccc(C(C)=O)[nH]1", "product": "CSc1c[c]c(C(C)=O)[nH]1 + [H]", "bond_dissociation_enthalpy_ev": 5.155}
{"substituent": "benzyl", "molecule": "CSc1ccc(Cc2ccccc2)[nH]1", "product": "CSc1c[c]c(Cc2ccccc2)[nH]1 + [H]", "bond_dissociation_enthalpy_ev": 5.159}
{"substituent": "cyclopropyl", "molecule": "CSc1ccc(C2CC2)[nH]1", "product": "CSc1c[c]c(C2CC2)[nH]1 + [H]", "bond_dissociation_enthalpy_ev": 5.161}
{"substituent": "dimethylamino", "molecule": "CSc1ccc(N(C)C)[nH]1", "product": "CSc1c[c]c(N(C)C)[nH]1 + [H]", "bond_dissociation_enthalpy_ev": 5.164}
{"substituent": "methyl", "molecule": "CSc1ccc(C)[nH]1", "product": "CSc1c[c]c(C)[nH]1 + [H]", "bond_dissociation_enthalpy_ev": 5.166}
{"substituent": "H", "molecule": "CSc1ccc[nH]1", "product": "CSc1c[c]c[nH]1 + [H]", "bond_dissociation_enthalpy_ev": 5.169}
{"substituent": "amino", "molecule": "CSc1ccc(N)[nH]1", "product": "CSc1c[c]c(N)[nH]1 + [H]", "bond_dissociation_enthalpy_ev": 5.171}
{"substituent": "formyl", "molecule": "CSc1ccc(C=O)[nH]1", "product": "CSc1c[c]c(C=O)[nH]1 + [H]", "bond_dissociation_enthalpy_ev": 5.184}
{"substituent": "acetamido", "molecule": "CSc1ccc(NC(C)=O)[nH]1", "product": "CSc1c[c]c(NC(C)=O)[nH]1 + [H]", "bond_dissociation_enthalpy_ev": 5.188}
{"substituent": "methoxy", "molecule": "COc1ccc(SC)[nH]1", "product": "COc1[c]cc(SC)[nH]1 + [H]", "bond_dissociation_enthalpy_ev": 5.193}
{"substituent": "methoxycarbonyl", "molecule": "COC(=O)c1ccc(SC)[nH]1", "product": "COC(=O)c1[c]cc(SC)[nH]1 + [H]", "bond_dissociation_enthalpy_ev": 5.197}
{"substituent": "ethynyl", "molecule": "C#Cc1ccc(SC)[nH]1", "product": "C#Cc1[c]cc(SC)[nH]1 + [H]", "bond_dissociation_enthalpy_ev": 5.199}
{"substituent": "hydroxy", "molecule": "CSc1ccc(O)[nH]1", "product": "CSc1c[c]c(O)[nH]1 + [H]", "bond_dissociation_enthalpy_ev": 5.209}
{"substituent": "trifluoromethyl", "molecule": "CSc1ccc(C(F)(F)F)[nH]1", "product": "CSc1c[c]c(C(F)(F)F)[nH]1 + [H]", "bond_dissociation_enthalpy_ev": 5.218}
{"substituent": "cyano", "molecule": "CSc1ccc(C#N)[nH]1", "product": "CSc1c[c]c(C#N)[nH]1 + [H]", "bond_dissociation_enthalpy_ev": 5.219}
{"substituent": "chloro", "molecule": "CSc1ccc(Cl)[nH]1", "product": "CSc1c[c]c(Cl)[nH]1 + [H]", "bond_dissociation_enthalpy_ev": 5.227}
{"substituent": "fluoro", "molecule": "CSc1ccc(F)[nH]1", "product": "CSc1c[c]c(F)[nH]1 + [H]", "bond_dissociation_enthalpy_ev": 5.252}

### Deprotonation enthalpy

{"substituent": "nitro", "molecule": "C#Cc1cccc(OC[N+](=O)[O-])c1", "product": "C#Cc1cccc(O[CH-][N+](=O)[O-])c1", "deprotonation_enthalpy_ev": 15.047}
{"substituent": "formyl", "molecule": "C#Cc1cccc(OCC=O)c1", "product": "C#Cc1cccc(O[CH-]C=O)c1", "deprotonation_enthalpy_ev": 15.230}
{"substituent": "acetyl", "molecule": "C#Cc1cccc(OCC(C)=O)c1", "product": "C#Cc1cccc(O[CH-]C(C)=O)c1", "deprotonation_enthalpy_ev": 15.397}
{"substituent": "methylsulfonyl", "molecule": "C#Cc1cccc(OCS(C)(=O)=O)c1", "product": "C#Cc1cccc(O[CH-]S(C)(=O)=O)c1", "deprotonation_enthalpy_ev": 15.473}
{"substituent": "carboxy", "molecule": "C#Cc1cccc(OCC(=O)O)c1", "product": "C#Cc1cccc(O[CH-]C(=O)O)c1", "deprotonation_enthalpy_ev": 15.484}
{"substituent": "methoxycarbonyl", "molecule": "C#Cc1cccc(OCC(=O)OC)c1", "product": "C#Cc1cccc(O[CH-]C(=O)OC)c1", "deprotonation_enthalpy_ev": 15.626}
{"substituent": "cyano", "molecule": "C#Cc1cccc(OCC#N)c1", "product": "C#Cc1cccc(O[CH-]C#N)c1", "deprotonation_enthalpy_ev": 15.636}
{"substituent": "carbamoyl", "molecule": "C#Cc1cccc(OCC(N)=O)c1", "product": "C#Cc1cccc(O[CH-]C(N)=O)c1", "deprotonation_enthalpy_ev": 15.866}